Bond dissociation enthalpies, calculated (gas phase, 298.15 K, some bonds left out, from a machine-learned potential, ±0.02 eV)

Cc1cc(N(C)C)on1

bond: radicals formed; bond dissociation enthalpy (eV)
C-C: methyl radical ([CH3]) + CN(C)c1c[c]no1; 4.720
C-N: Cc1c[c]on1 + C[N]C; 4.558
C-H: [CH2]c1cc(N(C)C)on1 + hydrogen atom ([H]); 4.054
C-H: Cc1[c]c(N(C)C)on1 + hydrogen atom ([H]); 5.248
C-H: [CH2]N(C)c1cc(C)no1 + hydrogen atom ([H]); 4.021

c1cn(C2CC2)nn1

C-N: C1=CN=N[N]1 + [CH]1CC1; 4.511
C-H: [c]1cn(C2CC2)nn1 + hydrogen atom ([H]); 5.171
C-H: [c]1cnnn1C1CC1 + hydrogen atom ([H]); 5.248
C-H: c1cn([C]2CC2)nn1 + hydrogen atom ([H]); 4.499
C-H: [CH]1CC1n1ccnn1 + hydrogen atom ([H]); 4.757

COC(=O)COc1cccc(C(C)C)c1

C-O: methyl radical ([CH3]) + CC(C)c1cccc(OCC([O])=O)c1; 3.867
C-O: methoxy radical (C[O]) + CC(C)c1cccc(OC[C]=O)c1; 4.348
C-C: CO[C]=O + [CH2]Oc1cccc(C(C)C)c1; 3.843
C-O: [CH2]C(=O)OC + CC(C)c1cccc([O])c1; 2.593
C-O: COC(=O)C[O] + CC(C)c1c[c]ccc1; 4.460
C-C: COC(=O)COc1c[c]ccc1 + isopropyl radical (C[CH]C); 4.393
C-C: C[CH]c1cccc(OCC(=O)OC)c1 + methyl radical ([CH3]); 3.319
C-H: [CH2]OC(=O)COc1cccc(C(C)C)c1 + hydrogen atom ([H]); 4.341
C-H: COC(=O)[CH]Oc1cccc(C(C)C)c1 + hydrogen atom ([H]); 3.886
C-H: COC(=O)COc1[c]ccc(C(C)C)c1 + hydrogen atom ([H]); 4.909
C-H: COC(=O)COc1c[c]cc(C(C)C)c1 + hydrogen atom ([H]); 4.879
C-H: COC(=O)COc1cc[c]c(C(C)C)c1 + hydrogen atom ([H]); 4.922
C-H: COC(=O)COc1cccc([C](C)C)c1 + hydrogen atom ([H]); 3.799
C-H: [CH2]C(C)c1cccc(OCC(=O)OC)c1 + hydrogen atom ([H]); 4.408
C-H: COC(=O)COc1[c]c(C(C)C)ccc1 + hydrogen atom ([H]); 4.841

CSC1CCC1P(C)C

C-S: methyl radical ([CH3]) + CP(C)C1CCC1[S]; 3.167
C-S: C[S] + CP(C)C1[CH]CC1; 3.199
C-P: CSC1[CH]CC1 + C[P]C; 3.183
C-P: C[P]C1CCC1SC + methyl radical ([CH3]); 3.214
C-H: [CH2]SC1CCC1P(C)C + hydrogen atom ([H]); 4.046
C-H: CS[C]1CCC1P(C)C + hydrogen atom ([H]); 3.979
C-H: CSC1[CH]CC1P(C)C + hydrogen atom ([H]); 4.310
C-H: CSC1C[CH]C1P(C)C + hydrogen atom ([H]); 4.315
C-H: CSC1CC[C]1P(C)C + hydrogen atom ([H]); 4.075
C-H: [CH2]P(C)C1CCC1SC + hydrogen atom ([H]); 4.238

CC(=O)Nc1c[nH]c2cc(C)ccc12

C-C: methyl radical ([CH3]) + Cc1ccc2c(N[C]=O)c[nH]c2c1; 3.856
C-N: acetyl radical (C[C]=O) + Cc1ccc2c([NH])c[nH]c2c1; 3.431
C-N: CC([NH])=O + Cc1ccc2[c]c[nH]c2c1; 5.043
C-C: CC(=O)Nc1c[nH]c2c[c]ccc12 + methyl radical ([CH3]); 4.483
C-H: [CH2]C(=O)Nc1c[nH]c2cc(C)ccc12 + hydrogen atom ([H]); 4.223
N-H: CC(=O)[N]c1c[nH]c2cc(C)ccc12 + hydrogen atom ([H]); 3.846
C-H: CC(=O)Nc1[c][nH]c2cc(C)ccc12 + hydrogen atom ([H]); 5.113
N-H: CC(=O)NC1=C[N]c2cc(C)ccc21 + hydrogen atom ([H]); 3.721
C-H: CC(=O)Nc1c[nH]c2[c]c(C)ccc12 + hydrogen atom ([H]); 4.928
C-H: [CH2]c1ccc2c(NC(C)=O)c[nH]c2c1 + hydrogen atom ([H]); 3.847
C-H: CC(=O)Nc1c[nH]c2cc(C)[c]cc12 + hydrogen atom ([H]); 4.905
C-H: CC(=O)Nc1c[nH]c2cc(C)c[c]c12 + hydrogen atom ([H]); 4.867

CN(C)c1cccc(N(C)C)c1

C-N: methyl radical ([CH3]) + C[N]c1cccc(N(C)C)c1; 3.006
C-N: C[N]C + CN(C)c1c[c]ccc1; 4.067
C-H: [CH2]N(C)c1cccc(N(C)C)c1 + hydrogen atom ([H]); 3.889
C-H: CN(C)c1[c]ccc(N(C)C)c1 + hydrogen atom ([H]); 4.868
C-H: CN(C)c1c[c]cc(N(C)C)c1 + hydrogen atom ([H]); 4.850
C-H: CN(C)c1[c]c(N(C)C)ccc1 + hydrogen atom ([H]); 4.763

Cc1ccc2c(C(=O)O)c[nH]c2c1

C-C: methyl radical ([CH3]) + O=C(O)c1c[nH]c2c[c]ccc12; 4.484
C-C: Cc1ccc2[c]c[nH]c2c1 + O=[C]O; 5.066
C-O: Cc1ccc2c([C]=O)c[nH]c2c1 + hydroxyl radical ([OH]); 4.717
C-H: [CH2]c1ccc2c(C(=O)O)c[nH]c2c1 + hydrogen atom ([H]); 3.862
C-H: Cc1[c]cc2c(C(=O)O)c[nH]c2c1 + hydrogen atom ([H]); 4.894
C-H: Cc1c[c]c2c(C(=O)O)c[nH]c2c1 + hydrogen atom ([H]); 4.968
O-H: Cc1ccc2c(C([O])=O)c[nH]c2c1 + hydrogen atom ([H]); 4.752
C-H: Cc1ccc2c(C(=O)O)[c][nH]c2c1 + hydrogen atom ([H]); 5.218
N-H: Cc1ccc2c(c1)[N]C=C2C(=O)O + hydrogen atom ([H]); 4.070
C-H: Cc1[c]c2[nH]cc(C(=O)O)c2cc1 + hydrogen atom ([H]); 4.931

COc1ccc(C(C)C=O)cc1

C-O: methyl radical ([CH3]) + CC(C=O)c1ccc([O])cc1; 2.821
C-O: methoxy radical (C[O]) + CC(C=O)c1cc[c]cc1; 4.425
C-C: COc1cc[c]cc1 + C[CH]C=O; 4.028
C-C: COc1ccc([CH]C=O)cc1 + methyl radical ([CH3]); 3.072
C-C: C[CH]c1ccc(OC)cc1 + formyl radical ([CH]=O); 3.065
C-H: [CH2]Oc1ccc(C(C)C=O)cc1 + hydrogen atom ([H]); 4.237
C-H: COc1[c]cc(C(C)C=O)cc1 + hydrogen atom ([H]); 4.883
C-H: COc1c[c]c(C(C)C=O)cc1 + hydrogen atom ([H]); 4.877
C-H: COc1ccc([C](C)C=O)cc1 + hydrogen atom ([H]); 3.486
C-H: [CH2]C(C=O)c1ccc(OC)cc1 + hydrogen atom ([H]); 4.423
C-H: COc1ccc(C(C)[C]=O)cc1 + hydrogen atom ([H]); 3.902